Conformers (calculated, isolated molecules, atoms numbered as in the SMILES, hydrogens last, ±0.4 kJ/mol):

C/N=C(/CCc1ccccc1)[S@](C)=O:

conformer	shape	energy above the lowest (kJ/mol)
1	N2-C3-C4-C5 43°; C3-C4-C5-C6 63°; C4-C5-C6-C7 -102°; N2-C3-S12-C13 -85°	0.0
2	N2-C3-C4-C5 -92°; C3-C4-C5-C6 -176°; C4-C5-C6-C7 -95°; N2-C3-S12-C13 -85°	6.4
3	N2-C3-C4-C5 116°; C3-C4-C5-C6 -56°; C4-C5-C6-C7 -28°; N2-C3-S12-C13 -81°	6.9
4	N2-C3-C4-C5 -102°; C3-C4-C5-C6 51°; C4-C5-C6-C7 -100°; N2-C3-S12-C13 -81°	8.0
5	N2-C3-C4-C5 -105°; C3-C4-C5-C6 44°; C4-C5-C6-C7 -104°; N2-C3-S12-C13 -83°	8.0

C/N=C(\CCc1ccccc1)[S@](C)=O:

conformer	shape	energy above the lowest (kJ/mol)
1	N2-C3-C4-C5 -95°; C3-C4-C5-C6 62°; C4-C5-C6-C7 -93°; N2-C3-S12-C13 -63°	0.0
2	N2-C3-C4-C5 69°; C3-C4-C5-C6 54°; C4-C5-C6-C7 -114°; N2-C3-S12-C13 -66°	1.5
3	N2-C3-C4-C5 94°; C3-C4-C5-C6 -64°; C4-C5-C6-C7 -78°; N2-C3-S12-C13 -54°	1.8